Computed tautomeric equilibria (isolated molecules, 298.15 K, from a machine-learned potential, ±0.5 kcal/mol)

tautomer A	tautomer B	ΔH (A to B) (kcal/mol)	ΔG (A to B) (kcal/mol)	B at equilibrium (%)
O=C1NC(C2CC2)C1C(F)(F)F	OC1=C(C(F)(F)F)C(C2CC2)N1	28.1	28.5	<1
O=C1NC(C2CC2)C1C(F)(F)F	OC1=NC(C2CC2)C1C(F)(F)F	15.1	15.5	<1
O=C1NC(C2CCC2)C1c1ccc(Cl)cc1	OC1=C(c2ccc(Cl)cc2)C(C2CCC2)N1	25.1	25.0	<1
O=C1NC(C2CCC2)C1c1ccc(Cl)cc1	OC1=NC(C2CCC2)C1c1ccc(Cl)cc1	15.3	15.3	<1
O=C1NC(C2CO2)C1F	OC1=NC(C2CO2)C1F	13.6	13.8	<1
O=C1NC(C2CO2)C1F	OC1=C(F)C(C2CO2)N1	33.2	32.8	<1
O=C1NC(CCl)C1C(F)F	OC1=C(C(F)F)C(CCl)N1	28.7	28.8	<1
O=C1NC(CCl)C1C(F)F	OC1=NC(CCl)C1C(F)F	15.7	15.9	<1
O=C1NC(CCl)C1S	OC1=NC(CCl)C1S	15.2	15.6	<1
O=C1NC(CCl)C1S	OC1=C(S)C(CCl)N1	27.7	27.8	<1
O=C1NC(CCl)C1S	OC1NC(CCl)=C1S	29.4	29.1	<1
O=C1NC(CCl)C1S	OC1NC(CCl)C1=S	26.5	27.1	<1
O=C1NC(CO)C1F	OCC1NC(O)=C1F	32.0	32.0	<1
O=C1NC(CO)C1F	OCC1N=C(O)C1F	14.2	14.5	<1
O=C1NC(F)C1C(F)(F)F	OC1=NC(F)C1C(F)(F)F	16.3	16.5	<1
O=C1NC(F)C1C(F)(F)F	OC1=C(C(F)(F)F)C(F)N1	29.5	29.5	<1
O=C1NC(F)C1C1CCC1	OC1=NC(F)C1C1CCC1	17.1	17.3	<1
O=C1NC(F)C1C1CCC1	OC1=C(C2CCC2)C(F)N1	32.5	32.3	<1